## Electron affinities of radicals, calculated (isolated molecules, 298.15 K, ±0.4 kcal/mol)

{"radical": "[NH]CC1CO1", "anion": "[NH-]CC1CO1", "electron_affinity_kcal_per_mol": 22.8}
{"radical": "NC(=O)[C]1CO1", "anion": "NC(=O)[C-]1CO1", "electron_affinity_kcal_per_mol": 32.7}
{"radical": "N#C[C]1CO1", "anion": "N#C[C-]1CO1", "electron_affinity_kcal_per_mol": 42.0}
{"radical": "[NH]C(=O)C1CO1", "anion": "[NH-]C(=O)C1CO1", "electron_affinity_kcal_per_mol": 69.4}
{"radical": "[O]B(O)C1CO1", "anion": "[O-]B(O)C1CO1", "electron_affinity_kcal_per_mol": 73.9}